# Computed electron affinities of radicals (gas phase, 298.15 K, machine-learned potential, ±0.5 kcal/mol)

radical	anion	electron affinity (kcal/mol)
CCOC1(OC)CC1(C)[NH]	CCOC1(OC)CC1(C)[NH-]	22.5